A relaxed molecule: computed positions (Å); atoms in the order of the SMILES, hydrogens last

# COC(=O)/N=C/C=C/C(N)=O

Bonds of each atom but hydrogen, with their lengths:
C1: O2 1.431, H12 1.087, H13 1.087, H14 1.083
O2: C1 1.431, C3 1.328
C3: O2 1.328, O4 1.206, N5 1.422
O4: C3 1.206
N5: C3 1.422, C6 1.281
C6: N5 1.281, C7 1.451, H15 1.092
C7: C6 1.451, C8 1.338, H16 1.080
C8: C7 1.338, C9 1.491, H17 1.084
C9: C8 1.491, N10 1.358, O11 1.215
N10: C9 1.358, H18 1.002, H19 1.003
O11: C9 1.215

Double bonds: C3=O4, N5=C6, C7=C8, C9=O11

atom x y z
C1 -1.119 -3.274 -3.159
O2 -0.359 -2.800 -2.043
C3 -0.672 -1.568 -1.657
O4 -1.519 -0.885 -2.178
N5 0.148 -1.219 -0.549
C6 -0.067 -0.038 -0.102
C7 0.690 0.469 1.027
C8 0.476 1.698 1.512
C9 1.265 2.200 2.673
N10 0.932 3.452 3.081
O11 2.134 1.542 3.209
H12 -0.966 -2.629 -4.021
H13 -2.177 -3.292 -2.912
H14 -0.753 -4.274 -3.356
H15 -0.820 0.609 -0.557
H16 1.439 -0.168 1.475
H17 -0.274 2.343 1.068
H18 0.214 3.986 2.631
H19 1.431 3.849 3.855